Computed tautomers (gas phase, 298.15 K, from a machine-learned potential, ±0.5 kcal/mol)

tautomer A: tautomer B, ΔH (A to B) (kcal/mol), ΔG (A to B) (kcal/mol), B at equilibrium (%)
- O=C(OO)c1ccc(S)cc1: O=C(OO)C1=CCC(=S)C=C1, 26.2, 26.2, <1
- O=C(OO)c1ccc(S)cc1: OOC(O)=C1C=CC(=S)C=C1, 36.9, 36.7, <1
- O=C(OO)c1ccc(S)cc1: O=C(OO)C1C=CC(=S)C=C1, 28.3, 28.6, <1
- COC1CCC(=O)C(Cl)C1: COC1CCC(O)=C(Cl)C1, 5.0, 5.0, <1
- COC1CCC(=O)C(Cl)C1: COC1CC=C(O)C(Cl)C1, 7.8, 7.9, <1
- CC(C)(C)C1CCC(OC(F)(F)F)CC1C(N)=O: CC(C)(C)C1CCC(OC(F)(F)F)CC1C(=N)O, 13.2, 13.8, <1
- CC(C)(C)C1CCC(OC(F)(F)F)CC1C(N)=O: CC(C)(C)C1CCC(OC(F)(F)F)CC1=C(N)O, 23.6, 24.2, <1